**Calculated reaction enthalpies from bond strengths (isolated molecules, 298.15 K, bond dissociation enthalpies in kJ/mol, machine-learned potential, ±2 kJ/mol)**

CC(C)COC(=O)CC(C)(C)C + OO → CC(C)(C)CC(=O)OO + CC(C)CO; broken O-C in CC(C)COC(=O)CC(C)(C)C 375, O-O in OO 210; formed O-O in CC(C)(C)CC(=O)OO 192, C-O in CC(C)CO 395; ΔH 585 - 587 = -2 kJ/mol

NCC(O)C(O)CCl + OO → NCO + OC(O)C(O)CCl; broken C-C in NCC(O)C(O)CCl 343, O-O in OO 210; formed C-O in NCO 387, C-O in OC(O)C(O)CCl 415; ΔH 553 - 802 = -249 kJ/mol